Conformers of Nc1ccc(/C=C(/O)Cc2ccc(N)cc2)cc1, computed (gas phase, atoms numbered as in the SMILES, hydrogens last, ±0.4 kJ/mol):

conformer  shape                                                                                             relative energy (kJ/mol)
1          H19-N1-C2-C3 -155°; C4-C5-C6-C7 -135°; C6-C7-O8-H24 -158°; C6-C7-C9-C10 131°; C7-C9-C10-C11 112°  0.00
2          H19-N1-C2-C3 29°; C4-C5-C6-C7 -41°; C6-C7-O8-H24 160°; C6-C7-C9-C10 -135°; C7-C9-C10-C11 68°      0.14
3          H19-N1-C2-C3 -28°; C4-C5-C6-C7 44°; C6-C7-O8-H24 -158°; C6-C7-C9-C10 131°; C7-C9-C10-C11 113°     0.18
4          H19-N1-C2-C3 -27°; C4-C5-C6-C7 139°; C6-C7-O8-H24 -166°; C6-C7-C9-C10 115°; C7-C9-C10-C11 -30°    1.84
5          H19-N1-C2-C3 26°; C4-C5-C6-C7 59°; C6-C7-O8-H24 -2°; C6-C7-C9-C10 99°; C7-C9-C10-C11 90°          3.94